Electron affinities of radicals, computed (gas phase, 298.15 K, machine-learned potential, ±2 kJ/mol)

radical,anion,electron affinity (kJ/mol)
COC(=O)[CH]NC(=O)CC#N,COC(=O)[CH-]NC(=O)CC#N,194.0
[CH2]C(=O)NCNC(=O)CC(=O)OC,[CH2-]C(=O)NCNC(=O)CC(=O)OC,206.0
COC(=O)CC(=O)NC[S],COC(=O)CC(=O)NC[S-],246.0
COC(=O)[CH]C(=O)NCCc1ccccc1,COC(=O)[CH-]C(=O)NCCc1ccccc1,269.8
COC(=O)[CH]C(=O)NCS,COC(=O)[CH-]C(=O)NCS,271.6
COC(=O)CNC(=O)[CH]C#N,COC(=O)CNC(=O)[CH-]C#N,278.9
COC(=O)[CH]C(=O)NCc1ccc(Cl)cc1,COC(=O)[CH-]C(=O)NCc1ccc(Cl)cc1,279.3
COC(=O)[CH]C(=O)NCNC(C)=O,COC(=O)[CH-]C(=O)NCNC(C)=O,286.4
COC(=O)[CH]C(=O)NCF,COC(=O)[CH-]C(=O)NCF,286.4
COC(=O)CC(=O)[N]CCc1ccccc1,COC(=O)CC(=O)[N-]CCc1ccccc1,303.2
COC(=O)CC(=O)NC[N]C(C)=O,COC(=O)CC(=O)NC[N-]C(C)=O,310.3
COC(=O)CC(=O)[N]CF,COC(=O)CC(=O)[N-]CF,315.6
COC(=O)CC(=O)[N]CS,COC(=O)CC(=O)[N-]CS,317.6
COC(=O)CC(=O)[N]Cc1ccc(Cl)cc1,COC(=O)CC(=O)[N-]Cc1ccc(Cl)cc1,321.4
COC(=O)CC(=O)[N]CNC(C)=O,COC(=O)CC(=O)[N-]CNC(C)=O,324.7
COC(=O)C[N]C(=O)CC#N,COC(=O)C[N-]C(=O)CC#N,336.0